## Electron affinities of radicals (computed, isolated molecules, 298.15 K, ±0.4 kcal/mol)

{"radical": "C=CC[CH]C(=O)O", "anion": "C=CC[CH-]C(=O)O", "electron_affinity_kcal_per_mol": 42.0}
{"radical": "C=CCCC([O])=O", "anion": "C=CCCC(=O)[O-]", "electron_affinity_kcal_per_mol": 79.9}